Computed isomers (isolated molecules, 298.15 K)

C13H15NO2 (±1.1 kJ/mol)

isomer: enthalpy above the lowest of these (kJ/mol)
- C/C(=C/c1ccc([N+](=O)[O-])cc1)C1CCC1: 2.0
- C/C(=C\c1ccc([N+](=O)[O-])cc1)C1CCC1: 0.0

C15H24BN3O2 (±1.3 kJ/mol)

- OB(O)c1ccnc(CN[C@H]2CCCC[C@H]3NCC[C@@H]32)c1: 4.8
- OB(O)c1ccnc(CN[C@H]2CCCC[C@@H]3NCC[C@H]32)c1: 0.0
- OB(O)c1ccnc(CN[C@H]2CCCC[C@@H]3NCC[C@@H]32)c1: 13.5
- OB(O)c1ccnc(CN[C@H]2CCCC[C@H]3NCC[C@H]32)c1: 5.7

C7H10BFN4O4 (±1.1 kJ/mol)

- CO/C(F)=C\c1nnn(B(O)O)c1NC(C)=O: 8.8
- CO/C(F)=C/c1nnn(B(O)O)c1NC(C)=O: 0.0

C9H14O5S (±1 kJ/mol)

- CC(=O)O[C@H]1CCC(=O)[C@H](S(C)(=O)=O)C1: 2.9
- CC(=O)O[C@H]1CCC(=O)[C@@H](S(C)(=O)=O)C1: 0.0

C6H10BrClN6O (±1 kJ/mol)

- C[C@](Br)(C(=O)Nc1nn[nH]n1)[C@H](Cl)CN: 1.7
- C[C@](Br)(C(=O)Nc1nn[nH]n1)[C@@H](Cl)CN: 0.0

C3H8O2S (±0.7 kJ/mol)

- C[C@H](O)[C@H](O)S: 0.0
- C[C@H](O)[C@@H](O)S: 2.5

C12H14O4 (±1.1 kJ/mol)

- COc1ccc([C@H]2COC(=O)[C@H]2CO)cc1: 4.7
- COc1ccc([C@H]2COC(=O)[C@@H]2CO)cc1: 0.0

C4H10O2Si (±1.4 kJ/mol)

- COC[SiH2]C(C)=O: 204.8
- COC[C@H]([SiH3])C=O: 200.9
- OC/C=C/OC[SiH3]: 251.4
- C[SiH2]OCC(C)=O: 0.0